## Computed effects of one substituent (isolated molecules, 298.15 K, from a machine-learned potential, ±0.03 eV)

### Bond dissociation enthalpy

{"substituent": "fluoro", "molecule": "OCC(F)Br", "product": "O[CH]C(F)Br + [H]", "bond_dissociation_enthalpy_ev": 4.045}
{"substituent": "carboxymethyl", "molecule": "O=C(O)CC(Br)CO", "product": "O=C(O)CC(Br)[CH]O + [H]", "bond_dissociation_enthalpy_ev": 4.034}
{"substituent": "hydroxy", "molecule": "OCC(O)Br", "product": "O[CH]C(O)Br + [H]", "bond_dissociation_enthalpy_ev": 4.134}
{"substituent": "2-oxopropyl", "molecule": "CC(=O)CC(Br)CO", "product": "CC(=O)CC(Br)[CH]O + [H]", "bond_dissociation_enthalpy_ev": 3.772}
{"substituent": "cyanomethyl", "molecule": "N#CCC(Br)CO", "product": "N#CCC(Br)[CH]O + [H]", "bond_dissociation_enthalpy_ev": 4.033}

{"substituent": "carbamoyl", "molecule": "NC(=O)COC(=O)NCCc1ccccc1", "product": "NC(=O)COC(=O)[N]CCc1ccccc1 + [H]", "bond_dissociation_enthalpy_ev": 4.735}
{"substituent": "aminomethyl", "molecule": "NCCOC(=O)NCCc1ccccc1", "product": "NCCOC(=O)[N]CCc1ccccc1 + [H]", "bond_dissociation_enthalpy_ev": 4.670}
{"substituent": "methylthio", "molecule": "CSCOC(=O)NCCc1ccccc1", "product": "CSCOC(=O)[N]CCc1ccccc1 + [H]", "bond_dissociation_enthalpy_ev": 4.730}
{"substituent": "mercapto", "molecule": "O=C(NCCc1ccccc1)OCS", "product": "O=C([N]CCc1ccccc1)OCS + [H]", "bond_dissociation_enthalpy_ev": 4.769}
{"substituent": "acetoxy", "molecule": "CC(=O)OCOC(=O)NCCc1ccccc1", "product": "CC(=O)OCOC(=O)[N]CCc1ccccc1 + [H]", "bond_dissociation_enthalpy_ev": 4.786}

### Deprotonation enthalpy

{"substituent": "4-nitrophenyl", "molecule": "O=C(O)C(CC1CC1)c1ccc([N+](=O)[O-])cc1", "product": "O=C([O-])C(CC1CC1)c1ccc([N+](=O)[O-])cc1", "deprotonation_enthalpy_ev": 14.353}
{"substituent": "H", "molecule": "O=C(O)CCC1CC1", "product": "O=C([O-])CCC1CC1", "deprotonation_enthalpy_ev": 14.973}
{"substituent": "hydroxymethyl", "molecule": "O=C(O)C(CO)CC1CC1", "product": "O=C([O-])C(CO)CC1CC1", "deprotonation_enthalpy_ev": 14.458}
{"substituent": "4-methylphenyl", "molecule": "Cc1ccc(C(CC2CC2)C(=O)O)cc1", "product": "Cc1ccc(C(CC2CC2)C(=O)[O-])cc1", "deprotonation_enthalpy_ev": 14.765}
{"substituent": "ethynyl", "molecule": "C#CC(CC1CC1)C(=O)O", "product": "C#CC(CC1CC1)C(=O)[O-]", "deprotonation_enthalpy_ev": 14.671}